## Proton affinities of CC(C)(CC(N)=O)c1ccccc1, calculated (gas phase, 298.15 K, from a machine-learned potential, ±2 kJ/mol)

ion formed	atom	proton affinity (kJ/mol)
CC(C)(CC(N)=[OH+])c1ccccc1	O	916.9